Conformers, calculated (isolated molecules, atoms numbered as in the SMILES, hydrogens last, ±0.1 kcal/mol)

**NC(=O)[C@@H]1CN[C@@H](NC[C@@H]2CCCNC2)N1**

{"conformer": "1", "shape": "H17-N1-C2-O3 -3°; N1-C2-C4-C5 128°; N6-C7-N8-C9 -175°; C7-N8-C9-C10 55°; N8-C9-C10-C11 179°; C9 on C10 equatorial", "relative_energy_kcal_per_mol": 0.00}
{"conformer": "2", "shape": "H17-N1-C2-O3 7°; N1-C2-C4-C5 49°; N6-C7-N8-C9 -174°; C7-N8-C9-C10 175°; N8-C9-C10-C11 61°; C9 on C10 equatorial; hydrogen bond N1-H···N6 2.11 Å", "relative_energy_kcal_per_mol": 2.34}
{"conformer": "3", "shape": "H17-N1-C2-O3 -177°; N1-C2-C4-C5 106°; N6-C7-N8-C9 -69°; C7-N8-C9-C10 -169°; N8-C9-C10-C11 63°; C9 on C10 equatorial", "relative_energy_kcal_per_mol": 2.37}
{"conformer": "4", "shape": "H17-N1-C2-O3 163°; N1-C2-C4-C5 59°; N6-C7-N8-C9 -86°; C7-N8-C9-C10 177°; N8-C9-C10-C11 -175°; C9 on C10 equatorial; hydrogen bond N1-H···N6 2.17 Å", "relative_energy_kcal_per_mol": 2.37}
{"conformer": "5", "shape": "H17-N1-C2-O3 3°; N1-C2-C4-C5 42°; N6-C7-N8-C9 -170°; C7-N8-C9-C10 84°; N8-C9-C10-C11 -171°; C9 on C10 equatorial; hydrogen bond N1-H···N6 2.10 Å", "relative_energy_kcal_per_mol": 2.58}

**NC(=O)[C@@H]1CN[C@H](NC[C@@H]2CCCNC2)N1**

{"conformer": "1", "shape": "H17-N1-C2-O3 174°; N1-C2-C4-C5 128°; N6-C7-N8-C9 -178°; C7-N8-C9-C10 -169°; N8-C9-C10-C11 63°; C9 on C10 equatorial", "relative_energy_kcal_per_mol": 0.00}
{"conformer": "2", "shape": "H17-N1-C2-O3 169°; N1-C2-C4-C5 -90°; N6-C7-N8-C9 65°; C7-N8-C9-C10 55°; N8-C9-C10-C11 179°; C9 on C10 equatorial; hydrogen bond N16-H···O3 2.18 Å", "relative_energy_kcal_per_mol": 0.74}
{"conformer": "3", "shape": "H17-N1-C2-O3 -7°; N1-C2-C4-C5 113°; N6-C7-N8-C9 174°; C7-N8-C9-C10 -176°; N8-C9-C10-C11 -64°; C9 on C10 axial", "relative_energy_kcal_per_mol": 0.98}
{"conformer": "4", "shape": "H17-N1-C2-O3 3°; N1-C2-C4-C5 160°; N6-C7-N8-C9 -46°; C7-N8-C9-C10 -135°; N8-C9-C10-C11 174°; C9 on C10 axial; hydrogen bond N16-H···N14 2.16 Å", "relative_energy_kcal_per_mol": 1.06}
{"conformer": "5", "shape": "H17-N1-C2-O3 -175°; N1-C2-C4-C5 155°; N6-C7-N8-C9 70°; C7-N8-C9-C10 180°; N8-C9-C10-C11 -174°; C9 on C10 equatorial", "relative_energy_kcal_per_mol": 2.27}

**NC(=O)[C@@H]1CN[C@H](NC[C@H]2CCCNC2)N1**

{"conformer": "1", "shape": "H17-N1-C2-O3 -1°; N1-C2-C4-C5 96°; N6-C7-N8-C9 170°; C7-N8-C9-C10 176°; N8-C9-C10-C11 61°; C9 on C10 equatorial; hydrogen bond N1-H···N8 2.28 Å", "relative_energy_kcal_per_mol": 0.00}
{"conformer": "2", "shape": "H17-N1-C2-O3 -180°; N1-C2-C4-C5 105°; N6-C7-N8-C9 179°; C7-N8-C9-C10 -56°; N8-C9-C10-C11 -178°; C9 on C10 equatorial", "relative_energy_kcal_per_mol": 0.50}
{"conformer": "3", "shape": "H17-N1-C2-O3 -8°; N1-C2-C4-C5 108°; N6-C7-N8-C9 58°; C7-N8-C9-C10 68°; N8-C9-C10-C11 55°; C9 on C10 equatorial", "relative_energy_kcal_per_mol": 0.90}
{"conformer": "4", "shape": "H17-N1-C2-O3 -4°; N1-C2-C4-C5 104°; N6-C7-N8-C9 76°; C7-N8-C9-C10 -171°; N8-C9-C10-C11 -59°; C9 on C10 equatorial", "relative_energy_kcal_per_mol": 1.29}
{"conformer": "5", "shape": "H17-N1-C2-O3 -175°; N1-C2-C4-C5 117°; N6-C7-N8-C9 70°; C7-N8-C9-C10 -168°; N8-C9-C10-C11 -70°; C9 on C10 axial", "relative_energy_kcal_per_mol": 2.41}

**NC(=O)[C@@H]1CN[C@@H]2CC[C@@H](S(=O)(=O)c3nsc4ccccc34)[C@@H]21**

{"conformer": "1", "shape": "H24-N1-C2-O3 2°; N1-C2-C4-C5 35°; C9-C10-S11-O12 69°; C10-S11-C14-N15 -82°; hydrogen bond N1-H···N6 2.09 Å", "relative_energy_kcal_per_mol": 0.00}
{"conformer": "2", "shape": "H24-N1-C2-O3 -171°; N1-C2-C4-C5 34°; C9-C10-S11-O12 70°; C10-S11-C14-N15 -93°; hydrogen bond N1-H···N6 2.18 Å", "relative_energy_kcal_per_mol": 0.36}
{"conformer": "3", "shape": "H24-N1-C2-O3 163°; N1-C2-C4-C5 158°; C9-C10-S11-O12 177°; C10-S11-C14-N15 -54°; hydrogen bond N1-H···O12 2.03 Å", "relative_energy_kcal_per_mol": 0.88}
{"conformer": "4", "shape": "H24-N1-C2-O3 -3°; N1-C2-C4-C5 32°; C9-C10-S11-O12 42°; C10-S11-C14-N15 107°; hydrogen bond N1-H···N6 2.16 Å", "relative_energy_kcal_per_mol": 0.93}
{"conformer": "5", "shape": "H24-N1-C2-O3 11°; N1-C2-C4-C5 -165°; C9-C10-S11-O12 178°; C10-S11-C14-N15 -29°; hydrogen bond N1-H···O12 2.16 Å", "relative_energy_kcal_per_mol": 1.20}

**NC(=O)[C@@H]1CN[C@@H]2CC[C@@H](S(=O)(=O)c3nsc4ccccc34)[C@H]21**

{"conformer": "1", "shape": "H24-N1-C2-O3 170°; N1-C2-C4-C5 -158°; C9-C10-S11-O12 -174°; C10-S11-C14-N15 -29°; hydrogen bond N1-H···O12 2.01 Å", "relative_energy_kcal_per_mol": 0.00}
{"conformer": "2", "shape": "H24-N1-C2-O3 7°; N1-C2-C4-C5 -155°; C9-C10-S11-O12 175°; C10-S11-C14-N15 86°; hydrogen bond N1-H···O12 2.10 Å", "relative_energy_kcal_per_mol": 0.59}
{"conformer": "3", "shape": "H24-N1-C2-O3 167°; N1-C2-C4-C5 -152°; C9-C10-S11-O12 55°; C10-S11-C14-N15 97°; hydrogen bond N1-H···O13 2.09 Å", "relative_energy_kcal_per_mol": 0.86}
{"conformer": "4", "shape": "H24-N1-C2-O3 170°; N1-C2-C4-C5 -104°; C9-C10-S11-O12 -59°; C10-S11-C14-N15 45°", "relative_energy_kcal_per_mol": 0.94}
{"conformer": "5", "shape": "H24-N1-C2-O3 160°; N1-C2-C4-C5 -75°; C9-C10-S11-O12 -57°; C10-S11-C14-N15 57°", "relative_energy_kcal_per_mol": 1.60}

**NC(=O)[C@@H]1CN[C@H]2CC[C@@H](S(=O)(=O)c3nsc4ccccc34)[C@@H]21**

{"conformer": "1", "shape": "H24-N1-C2-O3 167°; N1-C2-C4-C5 -163°; C9-C10-S11-O12 50°; C10-S11-C14-N15 -26°; hydrogen bond N1-H···O13 2.10 Å", "relative_energy_kcal_per_mol": 0.00}
{"conformer": "2", "shape": "H24-N1-C2-O3 9°; N1-C2-C4-C5 -160°; C9-C10-S11-O12 49°; C10-S11-C14-N15 -21°; hydrogen bond N1-H···O13 2.11 Å", "relative_energy_kcal_per_mol": 1.00}
{"conformer": "3", "shape": "H24-N1-C2-O3 165°; N1-C2-C4-C5 -160°; C9-C10-S11-O12 172°; C10-S11-C14-N15 0°; hydrogen bond N1-H···O12 2.13 Å", "relative_energy_kcal_per_mol": 1.98}
{"conformer": "4", "shape": "H24-N1-C2-O3 7°; N1-C2-C4-C5 -160°; C9-C10-S11-O12 166°; C10-S11-C14-N15 27°; hydrogen bond N1-H···O12 2.15 Å", "relative_energy_kcal_per_mol": 2.00}